## Computed reaction enthalpies from bond strengths (isolated molecules, 298.15 K, bond dissociation enthalpies in kJ/mol, ±2 kJ/mol)

C=CCCC(C=O)CC + ClCl → C=CCCCl + CCC(Cl)C=O
Broken: C-C in C=CCCC(C=O)CC 332, Cl-Cl in ClCl 242
Formed: C-Cl in C=CCCCl 355, C-Cl in CCC(Cl)C=O 309
ΔH = 574 - 664 = -90 kJ/mol

CC#CCC(C=O)C(=O)O + [H][H] → CC#CCCC=O + O=CO
Broken: C-C in CC#CCC(C=O)C(=O)O 339, H-H in [H][H] 435
Formed: C-H in CC#CCCC=O 384, C-H in O=CO 412
ΔH = 774 - 796 = -22 kJ/mol

CC#CCC(Cl)C=O + S → O=CC(S)Cl + CC#CC
Broken: C-C in CC#CCC(Cl)C=O 282, S-H in S 380
Formed: C-S in O=CC(S)Cl 258, C-H in CC#CC 380
ΔH = 662 - 638 = 24 kJ/mol

CC#CCC(N)C=O + ClCl → NCl + CC#CCC(Cl)C=O
Broken: N-C in CC#CCC(N)C=O 330, Cl-Cl in ClCl 242
Formed: N-Cl in NCl 256, C-Cl in CC#CCC(Cl)C=O 309
ΔH = 572 - 565 = 7 kJ/mol

CC(=O)C(C)C=O + O → CC(=O)C(O)C=O + C
Broken: C-C in CC(=O)C(C)C=O 332, O-H in O 496
Formed: C-O in CC(=O)C(O)C=O 364, C-H in C 438
ΔH = 828 - 802 = 26 kJ/mol